Isomers of C6H9NO5 (calculated, gas phase, 298.15 K, ±0.5 kcal/mol)

isomer: ΔH relative to the lowest isomer listed (kcal/mol)
CC(=O)COC(=O)NCC(=O)O: 0.0
CC(=O)OCC(=O)[C@@H](O)C(N)=O: 4.9
COC(=O)CNC(=O)OCC=O: 17.8
CC(=O)N[C@@H](O)C(=O)OCC=O: 18.7
CC(=O)O[C@@H](CCC(=O)O)N=O: 51.5
CCCC(=O)OC(=O)C[N+](=O)[O-]: 77.5
O=C(/C=C(\O)[N+](=O)[O-])CCCO: 97.0
COCCOC(=O)/C=C/[N+](=O)[O-]: 110.4